Reaction energies, calculated (isolated molecules, 298.15 K, ±0.5 to 1.1 kcal/mol)

reaction                                                                                                             type                                                reaction enthalpy (kcal/mol)
CC(C)(C)c1cccc(OCF)c1 + chlorine (ClCl) ⇌ CC(C)(C)c1cc(OCF)ccc1Cl + hydrogen chloride (Cl)                           chlorination of the aromatic ring                   -25.6
CC(C)(C)c1cccc(OCF)c1 + methane (C) ⇌ isobutane (CC(C)C) + Cc1cccc(OCF)c1                                            exchange of groups with methane                     3.2
CC(C)(C)c1cccc(OCF)c1 + nitric acid (O[N+](=O)[O-]) ⇌ CC(C)(C)c1ccc([N+](=O)[O-])c(OCF)c1 + water (O)                nitration of the aromatic ring with nitric acid     -25.6
CC(C)(C)c1cccc(OCF)c1 + chlorine (ClCl) ⇌ CC(C)(C)c1cccc(OC(F)Cl)c1 + hydrogen chloride (Cl)                         chlorination of a saturated carbon                  -29.4
CC(C)(C)c1cccc(OCF)c1 + chlorine (ClCl) ⇌ CC(C)(C)c1ccc(Cl)c(OCF)c1 + hydrogen chloride (Cl)                         chlorination of the aromatic ring                   -27.1
CC(C)(C)c1cccc(OCF)c1 + chlorine (ClCl) ⇌ CC(C)(CCl)c1cccc(OCF)c1 + hydrogen chloride (Cl)                           chlorination of a saturated carbon                  -28.6
CC(C)(C)c1cccc(OCF)c1 + nitric acid (O[N+](=O)[O-]) ⇌ CC(C)(C)c1cc(OCF)ccc1[N+](=O)[O-] + water (O)                  nitration of the aromatic ring with nitric acid     -23.5
NC(=O)c1cccc(C(=O)OCC2CC2)c1 + chlorine (ClCl) ⇌ NC(=O)c1ccc(Cl)c(C(=O)OCC2CC2)c1 + hydrogen chloride (Cl)           chlorination of the aromatic ring                   -24.1
NC(=O)c1cccc(C(=O)OCC2CC2)c1 + methane (C) ⇌ Cc1cccc(C(=O)OCC2CC2)c1 + formamide (NC=O)                              exchange of groups with methane                     8.3
NC(=O)c1cccc(C(=O)OCC2CC2)c1 + nitric acid (O[N+](=O)[O-]) ⇌ NC(=O)c1cc(C(=O)OCC2CC2)cc([N+](=O)[O-])c1 + water (O)  nitration of the aromatic ring with nitric acid     -28.5
NC(=O)c1cccc(C(=O)OCC2CC2)c1 + chlorine (ClCl) ⇌ NC(=O)c1cc(C(=O)OCC2CC2)ccc1Cl + hydrogen chloride (Cl)             chlorination of the aromatic ring                   -26.1
NC(=O)c1cccc(C(=O)OCC2CC2)c1 + methane (C) ⇌ methylcyclopropane (CC1CC1) + COC(=O)c1cccc(C(N)=O)c1                   exchange of groups with methane                     5.7
NC(=O)c1cccc(C(=O)OCC2CC2)c1 + nitric acid (O[N+](=O)[O-]) ⇌ NC(=O)c1cccc(C(=O)OCC2CC2)c1[N+](=O)[O-] + water (O)    nitration of the aromatic ring with nitric acid     -20.9
NC(=O)c1cccc(C(=O)OCC2CC2)c1 + chlorine (ClCl) ⇌ NC(=O)c1cccc(C(=O)OCC2CC2Cl)c1 + hydrogen chloride (Cl)             chlorination of a saturated carbon                  -27.5
NC(=O)c1cccc(C(=O)OCC2CC2)c1 + chlorine (ClCl) ⇌ NC(=O)c1cccc(C(=O)OCC2(Cl)CC2)c1 + hydrogen chloride (Cl)           chlorination of a saturated carbon                  -29.2
SCCCCCS + methane (C) ⇌ CCCCS + CCS                                                                                  exchange of groups with methane                     2.6
SCCCCCS + chlorine (ClCl) ⇌ SCCCC(Cl)CS + hydrogen chloride (Cl)                                                     chlorination of a saturated carbon                  -31.8
SCCCCCS + chlorine (ClCl) ⇌ SCCC(Cl)CCS + hydrogen chloride (Cl)                                                     chlorination of a saturated carbon                  -33.2
SCCCCCS + methane (C) ⇌ 2 CCCS                                                                                       exchange of groups with methane                     2.4
CCC=C=CC(C)(C)C + 1,3-butadiene (C=CC=C) ⇌ CCC=C1CC=CCC1C(C)(C)C                                                     Diels-Alder reaction with 1,3-butadiene             -45.5
CCC=C=CC(C)(C)C + chlorine (ClCl) ⇌ CC(Cl)C=C=CC(C)(C)C + hydrogen chloride (Cl)                                     chlorination of a saturated carbon                  -30.9
CCC=C=CC(C)(C)C + chlorine (ClCl) ⇌ CC(C)(C)C=C=CCCCl + hydrogen chloride (Cl)                                       chlorination of a saturated carbon                  -28.5
CCC=C=CC(C)(C)C + hydrogen chloride (Cl) ⇌ CCC=C(Cl)CC(C)(C)C                                                        addition of hydrogen chloride to the C=C bond       -25.4
CCC=C=CC(C)(C)C + bromine (BrBr) ⇌ CCC(Br)C(Br)=CC(C)(C)C                                                            addition of bromine to the C=C bond                 -36.6
CCC=C=CC(C)(C)C + hydrogen bromide (Br) ⇌ CCC=CC(Br)C(C)(C)C                                                         addition of hydrogen bromide to the C=C bond        -27.4
CCC=C=CC(C)(C)C + hydrogen bromide (Br) ⇌ CCCC(Br)=CC(C)(C)C                                                         addition of hydrogen bromide to the C=C bond        -24.5
CCC=C=CC(C)(C)C + methane (C) ⇌ isobutane (CC(C)C) + CC=C=CCC                                                        exchange of groups with methane                     5.6
NC(=O)C1CCCCC1C1CC1 + hydrogen ([H][H]) ⇌ CC(C)C1CCCCC1C(N)=O                                                        opening of the three-membered ring with hydrogen    -35.0
NC(=O)C1CCCCC1C1CC1 + methane (C) ⇌ CC1CCCCC1C1CC1 + formamide (NC=O)                                                exchange of groups with methane                     9.5
NC(=O)C1CCCCC1C1CC1 + hydrogen ([H][H]) ⇌ CCCC1CCCCC1C(N)=O                                                          opening of the three-membered ring with hydrogen    -34.7
NC(=O)C1CCCCC1C1CC1 + water (O) ⇌ ammonia (N) + O=C(O)C1CCCCC1C1CC1                                                  hydrolysis of the C(=O)-N bond                      1.0
NC(=O)C1CCCCC1C1CC1 + chlorine (ClCl) ⇌ NC(=O)C1(Cl)CCCCC1C1CC1 + hydrogen chloride (Cl)                             chlorination of a saturated carbon                  -32.2
NC(=O)C1CCCCC1C1CC1 + chlorine (ClCl) ⇌ NC(=O)C1CC(Cl)CCC1C1CC1 + hydrogen chloride (Cl)                             chlorination of a saturated carbon                  -30.1
C=NCCC(=O)O + methylamine (CN) ⇌ C=NCCC(=O)NC + water (O)                                                            condensation of the acid with methylamine           -7.4
C=NCCC(=O)O + chlorine (ClCl) ⇌ C=NC(Cl)CC(=O)O + hydrogen chloride (Cl)                                             chlorination of a saturated carbon                  -29.4
C=NCCC(=O)O + methanol (CO) ⇌ C=NCCC(=O)OC + water (O)                                                               esterification with methanol                        -4.9
C=NCCC(=O)O ⇌ C=NCC + carbon dioxide (O=C=O)                                                                         loss of carbon dioxide                              -6.2
C=NCCC(=O)O + chlorine (ClCl) ⇌ C=NCC(Cl)C(=O)O + hydrogen chloride (Cl)                                             chlorination of a saturated carbon                  -25.3
C=NCCC(=O)O + hydrogen ([H][H]) ⇌ CNCCC(=O)O                                                                         hydrogenation of the C=N bond                       -24.0
C=NCCC(=O)O + methane (C) ⇌ C=NC + propionic acid (CCC(=O)O)                                                         exchange of groups with methane                     4.3
C=NCCC(=O)O + methane (C) ⇌ C=NCCC + formic acid (O=CO)                                                              exchange of groups with methane                     10.1
C[Si](C)(C)C(=O)CC(N)=O + methanol (CO) ⇌ COC(O)(CC(N)=O)[Si](C)(C)C                                                 addition of methanol to the carbonyl group          -11.2
C[Si](C)(C)C(=O)CC(N)=O + methane (C) ⇌ CCC(N)=O + C[Si](C)(C)C=O                                                    exchange of groups with methane                     11.9
C[Si](C)(C)C(=O)CC(N)=O + hydrogen ([H][H]) ⇌ C[Si](C)(C)C(O)CC(N)=O                                                 hydrogenation of the C=O bond                       -18.9
C[Si](C)(C)C(=O)CC(N)=O + hydroxylamine (NO) ⇌ C[Si](C)(C)C(CC(N)=O)=NO + water (O)                                  oxime formation                                     -18.4
C[Si](C)(C)C(=O)CC(N)=O + chlorine (ClCl) ⇌ C[Si](C)(CCl)C(=O)CC(N)=O + hydrogen chloride (Cl)                       chlorination of a saturated carbon                  -26.3
C[Si](C)(C)C(=O)CC(N)=O + methylamine (CN) ⇌ CN=C(CC(N)=O)[Si](C)(C)C + water (O)                                    imine formation with methylamine                    -3.8
C[Si](C)(C)C(=O)CC(N)=O + hydrogen cyanide (C#N) ⇌ C[Si](C)(C)C(O)(C#N)CC(N)=O                                       addition of hydrogen cyanide to the carbonyl group  -18.2
C[Si](C)(C)C(=O)CC(N)=O + chlorine (ClCl) ⇌ C[Si](C)(C)C(=O)C(Cl)C(N)=O + hydrogen chloride (Cl)                     chlorination of a saturated carbon                  -27.2
CN(C1(C=CF)CC1)C1(C(C)(C)C)NCCC1(C#N)B(O)O + hydrogen ([H][H]) ⇌ CN(C1(CCF)CC1)C1(C(C)(C)C)NCCC1(C#N)B(O)O           hydrogenation of the C=C bond                       -22.9
CN(C1(C=CF)CC1)C1(C(C)(C)C)NCCC1(C#N)B(O)O + hydrogen bromide (Br) ⇌ CN(C1(C(Br)CF)CC1)C1(C(C)(C)C)NCCC1(C#N)B(O)O   addition of hydrogen bromide to the C=C bond        -9.7
CN(C1(C=CF)CC1)C1(C(C)(C)C)NCCC1(C#N)B(O)O + methane (C) ⇌ ethane (CC) + CC(C)C1(N(C)C2(C=CF)CC2)NCCC1(C#N)B(O)O     exchange of groups with methane                     4.3
CN(C1(C=CF)CC1)C1(C(C)(C)C)NCCC1(C#N)B(O)O + hydrogen ([H][H]) ⇌ CCC(C=CF)N(C)C1(C(C)(C)C)NCCC1(C#N)B(O)O            opening of the three-membered ring with hydrogen    -32.5